## Calculated heats of reaction (isolated molecules, 298.15 K, ±0.8 kcal/mol)

reaction	type	reaction enthalpy (kcal/mol)	ΔG (kcal/mol)
COCCC(Cl)c1ccc(N)c(Cl)c1 + Cl -> COCCC(Cl)c1ccc(N)cc1 + ClCl	reverse of the chlorination of the aromatic ring	30.5	29.5
COCCC(O)c1ccc(N)cc1 + Cl -> COCCC(Cl)c1ccc(N)cc1 + O	reverse of the exchange of chlorine for hydroxyl	-4.5	-5.6
CN(C)C(=O)Cc1ccc(Cl)cc1Cl + Cl -> CN(C)C(=O)Cc1ccc(Cl)cc1 + ClCl	reverse of the chlorination of the aromatic ring	29.3	28.3
CC(=O)N(C)C + Cc1ccc(Cl)cc1 -> CN(C)C(=O)Cc1ccc(Cl)cc1 + C	reverse of the exchange of groups with methane	-2.3	1.1
C#Cc1ccnc(CCCl)n1 + Cl -> C#Cc1ccnc(CC)n1 + ClCl	reverse of the chlorination of a saturated carbon	28.5	27.7
C#Cc1cc(Cl)nc(CC)n1 + Cl -> C#Cc1ccnc(CC)n1 + ClCl	reverse of the chlorination of the aromatic ring	30.8	30.2
CP(C)(=O)c1ccc(CO)cc1Cl + Cl -> CP(C)(=O)c1ccc(CO)cc1 + ClCl	reverse of the chlorination of the aromatic ring	29.0	28.1
CP(C)(=O)c1ccc(CO)c(Cl)c1 + Cl -> CP(C)(=O)c1ccc(CO)cc1 + ClCl	reverse of the chlorination of the aromatic ring	29.6	28.8